Conformers, calculated (gas phase, atoms numbered as in the SMILES, hydrogens last, machine-learned potential, ±0.004 eV):

C#C[C@@H]1C[C@H](Oc2ccccn2)[C@@H](B(O)O)[C@H]1CCOC(N)=O:

conformer	shape	relative energy (eV)
1	C4-C5-O6-C7 168°; C5-O6-C7-C8 -179°; C5-C13-B14-O15 122°; C13-B14-O15-H34 -180°; C13-B14-O16-H35 1°; hydrogen bond O16-H···N12 1.88 Å	0.000
2	C4-C5-O6-C7 168°; C5-O6-C7-C8 179°; C5-C13-B14-O15 48°; C13-B14-O15-H34 -179°; C13-B14-O16-H35 1°	0.254
3	C4-C5-O6-C7 173°; C5-O6-C7-C8 -180°; C5-C13-B14-O15 45°; C13-B14-O15-H34 -180°; C13-B14-O16-H35 -177°	0.312
4	C4-C5-O6-C7 175°; C5-O6-C7-C8 -177°; C5-C13-B14-O15 49°; C13-B14-O15-H34 -12°; C13-B14-O16-H35 8°	0.343

c1ccc(CSc2cnc3snnc3c2)cc1:

conformer	shape	relative energy (eV)
1	C3-C4-C5-S6 73°; C4-C5-S6-C7 54°; C5-S6-C7-C8 88°	0.000
2	C3-C4-C5-S6 -74°; C4-C5-S6-C7 -55°; C5-S6-C7-C8 91°	0.012
3	C3-C4-C5-S6 102°; C4-C5-S6-C7 -57°; C5-S6-C7-C8 89°	0.013
4	C3-C4-C5-S6 82°; C4-C5-S6-C7 -179°; C5-S6-C7-C8 75°	0.102
5	C3-C4-C5-S6 94°; C4-C5-S6-C7 180°; C5-S6-C7-C8 99°	0.105